## Reaction energies (computed, isolated molecules, 298.15 K, ±0.7 kcal/mol)

{"reaction": "CS(=O)C1CC(c2ccccc2)OC1=O + O (water) ⇌ CSC1CC(c2ccccc2)OC1=O + OO (hydrogen peroxide)", "type": "reverse of the oxidation of the sulfur atom with hydrogen peroxide", "heat_of_reaction_kcal_per_mol": 51.8}
{"reaction": "CSC1CC(c2cccc(Cl)c2)OC1=O + Cl (hydrogen chloride) ⇌ CSC1CC(c2ccccc2)OC1=O + ClCl (chlorine)", "type": "reverse of the chlorination of the aromatic ring", "heat_of_reaction_kcal_per_mol": 29.2}
{"reaction": "CSC1CC(c2ccc(Cl)cc2)OC1=O + Cl (hydrogen chloride) ⇌ CSC1CC(c2ccccc2)OC1=O + ClCl (chlorine)", "type": "reverse of the chlorination of the aromatic ring", "heat_of_reaction_kcal_per_mol": 29.1}
{"reaction": "CSC1(Cl)CC(c2ccccc2)OC1=O + Cl (hydrogen chloride) ⇌ CSC1CC(c2ccccc2)OC1=O + ClCl (chlorine)", "type": "reverse of the chlorination of a saturated carbon", "heat_of_reaction_kcal_per_mol": 27.7}
{"reaction": "CSC1C(=O)OC(c2ccccc2)C1Cl + Cl (hydrogen chloride) ⇌ CSC1CC(c2ccccc2)OC1=O + ClCl (chlorine)", "type": "reverse of the chlorination of a saturated carbon", "heat_of_reaction_kcal_per_mol": 27.2}
{"reaction": "CSC1CC(c2ccccc2[N+](=O)[O-])OC1=O + O (water) ⇌ CSC1CC(c2ccccc2)OC1=O + O[N+](=O)[O-] (nitric acid)", "type": "reverse of the nitration of the aromatic ring with nitric acid", "heat_of_reaction_kcal_per_mol": 27.4}
{"reaction": "CSC1CC(c2cccc([N+](=O)[O-])c2)OC1=O + O (water) ⇌ CSC1CC(c2ccccc2)OC1=O + O[N+](=O)[O-] (nitric acid)", "type": "reverse of the nitration of the aromatic ring with nitric acid", "heat_of_reaction_kcal_per_mol": 29.9}
{"reaction": "CN(C)c1ccc(C(F)(F)F)c(Cl)c1 + Cl (hydrogen chloride) ⇌ CN(C)c1ccc(C(F)(F)F)cc1 + ClCl (chlorine)", "type": "reverse of the chlorination of the aromatic ring", "heat_of_reaction_kcal_per_mol": 26.8}
{"reaction": "CN(C)c1ccc(C(F)(F)F)cc1Cl + Cl (hydrogen chloride) ⇌ CN(C)c1ccc(C(F)(F)F)cc1 + ClCl (chlorine)", "type": "reverse of the chlorination of the aromatic ring", "heat_of_reaction_kcal_per_mol": 26.0}
{"reaction": "CN(CCl)c1ccc(C(F)(F)F)cc1 + Cl (hydrogen chloride) ⇌ CN(C)c1ccc(C(F)(F)F)cc1 + ClCl (chlorine)", "type": "reverse of the chlorination of a saturated carbon", "heat_of_reaction_kcal_per_mol": 32.4}
{"reaction": "Cc1ccc(N(C)C)cc1 + FC(F)F (fluoroform) ⇌ CN(C)c1ccc(C(F)(F)F)cc1 + C (methane)", "type": "reverse of the exchange of groups with methane", "heat_of_reaction_kcal_per_mol": -7.5}
{"reaction": "CN(C)c1ccc(C(F)(F)F)cc1[N+](=O)[O-] + O (water) ⇌ CN(C)c1ccc(C(F)(F)F)cc1 + O[N+](=O)[O-] (nitric acid)", "type": "reverse of the nitration of the aromatic ring with nitric acid", "heat_of_reaction_kcal_per_mol": 23.8}
{"reaction": "CN(C)c1ccc(C(F)(F)F)c([N+](=O)[O-])c1 + O (water) ⇌ CN(C)c1ccc(C(F)(F)F)cc1 + O[N+](=O)[O-] (nitric acid)", "type": "reverse of the nitration of the aromatic ring with nitric acid", "heat_of_reaction_kcal_per_mol": 23.5}
{"reaction": "Cc1ccc(C2CCON2)cc1 ⇌ Cc1ccc(C2=NOCC2)cc1 + [H][H] (hydrogen)", "type": "reverse of the hydrogenation of the C=N bond", "heat_of_reaction_kcal_per_mol": 7.5}
{"reaction": "Cc1ccc(C2=NOCC2)c(Cl)c1 + Cl (hydrogen chloride) ⇌ Cc1ccc(C2=NOCC2)cc1 + ClCl (chlorine)", "type": "reverse of the chlorination of the aromatic ring", "heat_of_reaction_kcal_per_mol": 26.8}
{"reaction": "Cc1ccc(C2=NOCC2)cc1[N+](=O)[O-] + O (water) ⇌ Cc1ccc(C2=NOCC2)cc1 + O[N+](=O)[O-] (nitric acid)", "type": "reverse of the nitration of the aromatic ring with nitric acid", "heat_of_reaction_kcal_per_mol": 28.6}
{"reaction": "Cc1ccc(C2=NOCC2)c([N+](=O)[O-])c1 + O (water) ⇌ Cc1ccc(C2=NOCC2)cc1 + O[N+](=O)[O-] (nitric acid)", "type": "reverse of the nitration of the aromatic ring with nitric acid", "heat_of_reaction_kcal_per_mol": 25.5}
{"reaction": "Cc1ccc(C2=NOC(Cl)C2)cc1 + Cl (hydrogen chloride) ⇌ Cc1ccc(C2=NOCC2)cc1 + ClCl (chlorine)", "type": "reverse of the chlorination of a saturated carbon", "heat_of_reaction_kcal_per_mol": 32.7}
{"reaction": "Cc1ccc(C2=NOCC2)cc1Cl + Cl (hydrogen chloride) ⇌ Cc1ccc(C2=NOCC2)cc1 + ClCl (chlorine)", "type": "reverse of the chlorination of the aromatic ring", "heat_of_reaction_kcal_per_mol": 30.1}
{"reaction": "ClCc1ccc(C2=NOCC2)cc1 + Cl (hydrogen chloride) ⇌ Cc1ccc(C2=NOCC2)cc1 + ClCl (chlorine)", "type": "reverse of the chlorination of a saturated carbon", "heat_of_reaction_kcal_per_mol": 26.9}
{"reaction": "C#CC1CCC(C)C1=O + CC#N (acetonitrile) ⇌ C#CC1CCC(CC#N)C1=O + C (methane)", "type": "reverse of the exchange of groups with methane", "heat_of_reaction_kcal_per_mol": -1.2}
{"reaction": "C#CC1CCC(Cl)(CC#N)C1=O + Cl (hydrogen chloride) ⇌ C#CC1CCC(CC#N)C1=O + ClCl (chlorine)", "type": "reverse of the chlorination of a saturated carbon", "heat_of_reaction_kcal_per_mol": 28.3}
{"reaction": "C#CC1CCC(CC#N)C1(O)O ⇌ C#CC1CCC(CC#N)C1=O + O (water)", "type": "reverse of the hydration of the carbonyl group", "heat_of_reaction_kcal_per_mol": 8.0}
{"reaction": "C#CC1CCC(CC#N)C1O ⇌ C#CC1CCC(CC#N)C1=O + [H][H] (hydrogen)", "type": "reverse of the hydrogenation of the C=O bond", "heat_of_reaction_kcal_per_mol": 16.5}
{"reaction": "C#CC1CCC(CC#N)C1(O)OC ⇌ C#CC1CCC(CC#N)C1=O + CO (methanol)", "type": "reverse of the addition of methanol to the carbonyl group", "heat_of_reaction_kcal_per_mol": 10.5}
{"reaction": "C=CC1CCC(CC#N)C1=O ⇌ C#CC1CCC(CC#N)C1=O + [H][H] (hydrogen)", "type": "reverse of the hydrogenation of the C#C bond to C=C", "heat_of_reaction_kcal_per_mol": 42.3}
{"reaction": "C#CC1CCC(CC#N)C1(O)C#N ⇌ C#CC1CCC(CC#N)C1=O + C#N (hydrogen cyanide)", "type": "reverse of the addition of hydrogen cyanide to the carbonyl group", "heat_of_reaction_kcal_per_mol": 12.3}
{"reaction": "C#CC1CCC(CC)C1=O + C#N (hydrogen cyanide) ⇌ C#CC1CCC(CC#N)C1=O + C (methane)", "type": "reverse of the exchange of groups with methane", "heat_of_reaction_kcal_per_mol": -9.3}
{"reaction": "CCCCC(C)(C)OC ⇌ COC(C)(C)CC1CC1 + [H][H] (hydrogen)", "type": "reverse of the opening of the three-membered ring with hydrogen", "heat_of_reaction_kcal_per_mol": 35.6}
{"reaction": "CC (ethane) + COC(C)CC1CC1 ⇌ COC(C)(C)CC1CC1 + C (methane)", "type": "reverse of the exchange of groups with methane", "heat_of_reaction_kcal_per_mol": -4.8}
{"reaction": "COC(C)(C)CC1CC1Cl + Cl (hydrogen chloride) ⇌ COC(C)(C)CC1CC1 + ClCl (chlorine)", "type": "reverse of the chlorination of a saturated carbon", "heat_of_reaction_kcal_per_mol": 29.0}
{"reaction": "COC(C)(C)CC(C)C ⇌ COC(C)(C)CC1CC1 + [H][H] (hydrogen)", "type": "reverse of the opening of the three-membered ring with hydrogen", "heat_of_reaction_kcal_per_mol": 36.1}
{"reaction": "CCC1CC1 (ethylcyclopropane) + COC(C)C ⇌ COC(C)(C)CC1CC1 + C (methane)", "type": "reverse of the exchange of groups with methane", "heat_of_reaction_kcal_per_mol": -5.0}
{"reaction": "COC(C)(CCl)CC1CC1 + Cl (hydrogen chloride) ⇌ COC(C)(C)CC1CC1 + ClCl (chlorine)", "type": "reverse of the chlorination of a saturated carbon", "heat_of_reaction_kcal_per_mol": 28.9}
{"reaction": "COC(=O)C(O)C(CF)C1CC1 ⇌ COC(=O)C=C(CF)C1CC1 + O (water)", "type": "reverse of the addition of water to the C=C bond", "heat_of_reaction_kcal_per_mol": 10.7}
{"reaction": "COC(=O)C1CC=CCC1(CF)C1CC1 ⇌ COC(=O)C=C(CF)C1CC1 + C=CC=C (1,3-butadiene)", "type": "reverse of the Diels-Alder reaction with 1,3-butadiene", "heat_of_reaction_kcal_per_mol": 37.3}
{"reaction": "COC(=O)C(Br)C(CF)C1CC1 ⇌ COC(=O)C=C(CF)C1CC1 + Br (hydrogen bromide)", "type": "reverse of the addition of hydrogen bromide to the C=C bond", "heat_of_reaction_kcal_per_mol": 13.3}
{"reaction": "CO (methanol) + O=C(O)C=C(CF)C1CC1 ⇌ COC(=O)C=C(CF)C1CC1 + O (water)", "type": "reverse of the hydrolysis of the C(=O)-O bond", "heat_of_reaction_kcal_per_mol": -5.0}
{"reaction": "COC(=O)CC(O)(CF)C1CC1 ⇌ COC(=O)C=C(CF)C1CC1 + O (water)", "type": "reverse of the addition of water to the C=C bond", "heat_of_reaction_kcal_per_mol": 14.1}
{"reaction": "COC(=O)C(Br)C(Br)(CF)C1CC1 ⇌ COC(=O)C=C(CF)C1CC1 + BrBr (bromine)", "type": "reverse of the addition of bromine to the C=C bond", "heat_of_reaction_kcal_per_mol": 22.3}
{"reaction": "COC(=O)CC(CF)C1CC1 ⇌ COC(=O)C=C(CF)C1CC1 + [H][H] (hydrogen)", "type": "reverse of the hydrogenation of the C=C bond", "heat_of_reaction_kcal_per_mol": 29.1}
{"reaction": "COC(=O)C(Cl)C(CF)C1CC1 ⇌ COC(=O)C=C(CF)C1CC1 + Cl (hydrogen chloride)", "type": "reverse of the addition of hydrogen chloride to the C=C bond", "heat_of_reaction_kcal_per_mol": 10.7}